Proton affinities, computed (gas phase, 298.15 K, ±2 kJ/mol):

NCCNc1cccc(Cc2ccccc2)c1:

{"ion_formed": "NCC[NH2+]c1cccc(Cc2ccccc2)c1", "atom": "N", "proton_affinity_kj_per_mol": 973}
{"ion_formed": "[NH3+]CCNc1cccc(Cc2ccccc2)c1", "atom": "N", "proton_affinity_kj_per_mol": 972}

CSCN(C)C(=O)CCl:

{"ion_formed": "CSCN(C)C(=[OH+])CCl", "atom": "O", "proton_affinity_kj_per_mol": 888}
{"ion_formed": "C[SH+]CN(C)C(=O)CCl", "atom": "S", "proton_affinity_kj_per_mol": 847}

OCc1cc(F)nc(S)n1:

{"ion_formed": "OCc1cc(F)nc(S)[nH+]1", "atom": "N", "proton_affinity_kj_per_mol": 903}
{"ion_formed": "OCc1cc(F)[nH+]c(S)n1", "atom": "N", "proton_affinity_kj_per_mol": 868}
{"ion_formed": "OCc1cc(F)nc([SH2+])n1", "atom": "S", "proton_affinity_kj_per_mol": 756}